Computed reaction thermochemistry (isolated molecules, 298.15 K, from a machine-learned potential, ±2 kJ/mol):

reaction	type	ΔH (kJ/mol)	ΔG (kJ/mol)
N#Cc1ccc(C(Cl)Cl)cc1 + chlorine (ClCl) ⇌ N#Cc1ccc(C(Cl)Cl)cc1Cl + hydrogen chloride (Cl)	chlorination of the aromatic ring	-112.1	-109.3
O=CC(Cl)Cl + water (O) ⇌ O=CC(O)Cl + hydrogen chloride (Cl)	exchange of chlorine for hydroxyl	-15.0	-10.4
O=[N+]([O-])C(Cl)Cl + 3 hydrogen ([H][H]) ⇌ NC(Cl)Cl + 2 water (O)	reduction of the nitro group with hydrogen	-497.6	-483.0
SC(Cl)Cl + chlorine (ClCl) ⇌ SC(Cl)(Cl)Cl + hydrogen chloride (Cl)	chlorination of a saturated carbon	-89.6	-86.2
C#CC(=C=O)CC=C + water (O) ⇌ C#CC(=C=O)CC(C)O	addition of water to the C=C bond	-60.3	-13.6
C#CC(=C=O)CCO + hydrogen ([H][H]) ⇌ C=CC(=C=O)CCO	hydrogenation of the C#C bond to C=C	-181.3	-143.6